Isomers, computed (gas phase, 298.15 K)

C8H10F4 (±0.9 kJ/mol):

isomer                            enthalpy above the lowest of these (kJ/mol)
C=C[C@@H](F)C[C@H](C=C)C(F)(F)F   0
C=C[C@@H](F)C[C@@H](C=C)C(F)(F)F  6

C9H16O (±1.9 kJ/mol):

isomer                        enthalpy above the lowest of these (kJ/mol)
CC[C@@H]1CC[C@@H](C(C)=O)C1   0
OC[C@@H]1C[C@H]2CCC[C@@H]1C2  8
CC(=O)/C(C)=C/C(C)(C)C        45
CC(=O)C/C=C/C(C)(C)C          49
C=C(C)CC(=O)CC(C)C            49
CC[C@@H]1C[C@H](C2CC2)CO1     124
C=CC[C@@H]1O[C@H]1C(C)(C)C    157
C=CCOC/C=C/C(C)C              178

C12H23NO3SSi (±3 kJ/mol):

isomer                                                        enthalpy above the lowest of these (kJ/mol)
COC(=O)[C@@]12NC[C@H](O)C[C@]1([Si](C)(C)C)CCS2               0
C[Si](C)(C/C=N\O)[C@@H]1CC[C@@H]2C[C@@H](S(C)(=O)=O)[C@@H]21  228

C13H16N2 (±3 kJ/mol):

isomer                            enthalpy above the lowest of these (kJ/mol)
N#C[C@@H]1CCC[C@@H](Cc2ccccc2)N1  0
N#CC1CCN(Cc2ccccc2)CC1            26

C3H6BNO5 (±1.9 kJ/mol):

isomer                    enthalpy above the lowest of these (kJ/mol)
CC(=O)N(B(O)O)C(=O)O      0
O=CN[C@@H](B(O)O)C(=O)O   110
O=C(O)C/C(=N\O)B(O)O      286
O=C(CB(O)O)C[N+](=O)[O-]  459

C15H15NO (±1.1 kJ/mol):

isomer                                enthalpy above the lowest of these (kJ/mol)
C=C[C@@H](O/C=C\c1ccc(C#N)cc1)C(=C)C  0
C=C[C@@H](O/C=C/c1ccc(C#N)cc1)C(=C)C  4

C5H9NO3 (±0.8 kJ/mol):

isomer           enthalpy above the lowest of these (kJ/mol)
COCOC(=O)/C=C\N  0
COCOC(=O)/C=C/N  16

C9H9BrO (±2 kJ/mol):

isomer                     enthalpy above the lowest of these (kJ/mol)
O=C(Br)CCc1ccccc1          0
CCC(=O)c1cccc(Br)c1        16
Br[C@@H]1C[C@H]1Oc1ccccc1  152